Calculated positions (Å), a relaxed molecule. Atoms in no particular order

{"atoms": ["C", "C", "Br", "H", "H", "H", "H", "C", "H", "H", "C", "C", "H", "C", "H", "H", "H", "H", "C", "H", "H", "H", "C", "H", "C"],
 "positions": [[0.86, -0.04, 1.4], [-1.28, 0.14, -0.02], [-1.93, 1.67, 1.04], [0.55, 0.72, 2.12], [-0.74, 0.61, -0.83], [5.1, 1.24, 1.14], [-3.05, -1.12, 0.18], [-3.17, -0.08, -1.77], [-0.96, -1.17, 1.63], [-1.34, -1.17, -2.4], [4.24, 0.79, 0.67], [-0.37, -0.73, 0.83], [2.04, -0.15, -0.41], [3.0, 1.18, 0.95], [-2.82, 0.85, -2.18], [-0.06, -1.55, 0.18], [1.21, 1.39, -0.17], [-2.75, -2.25, -2.03], [-2.46, -0.61, -0.56], [-4.24, -0.22, -1.82], [1.44, -0.78, 1.96], [2.85, 1.96, 1.69], [-2.29, -1.29, -1.89], [4.43, 0.01, -0.06], [1.76, 0.59, 0.35]]}

Bonds of each atom but hydrogen, with their lengths:
C1: H4 1.09, C12 1.52, H21 1.09, C25 1.52
C2: Br3 1.97, H5 1.08, C12 1.52, C19 1.50
Br3: C2 1.97
C8: H15 1.07, C19 1.50, H20 1.08, C23 1.50
C11: H6 1.08, C14 1.33, H24 1.09
C12: C1 1.52, C2 1.52, H9 1.09, H16 1.09
C14: C11 1.33, H22 1.09, C25 1.50
C19: C2 1.50, H7 1.08, C8 1.50, C23 1.50
C23: C8 1.50, H10 1.08, H18 1.07, C19 1.50
C25: C1 1.52, H13 1.10, C14 1.50, H17 1.10

Double bond: C11=C14

SMILES: C=CCCC[C@H](Br)C1CC1

Atoms in the order of the SMILES: C11, C14, C25, C1, C12, C2, Br3, C19, C8, C23